# Calculated vibrations of COC(=O)N1C[C@H]2CCCCC[C@@H]2C1, C11H19NO2 (gas phase, harmonic)

Harmonic vibrations (cm^-1): 25, 78, 107, 116, 134, 139, 166, 176, 204, 252, 285, 299, 325, 353, 385, 417, 493, 527, 579, 610, 724, 748, 777, 785, 826, 861, 879, 908, 942, 964, 976, 1011, 1034, 1043, 1075, 1084, 1102, 1117, 1146, 1159, 1177, 1190, 1197, 1203, 1222, 1238, 1240, 1251, 1269, 1296, 1307, 1315, 1330, 1340, 1364, 1370, 1376, 1385, 1398, 1401, 1415, 1419, 1441, 1489, 1491, 1495, 1495, 1499, 1505, 1512, 1514, 1526, 1533, 1771, 2994, 3007, 3010, 3015, 3020, 3022, 3023, 3028, 3034, 3055, 3059, 3063, 3066, 3075, 3081, 3098, 3107, 3144, 3171
Zero-point energy: 8.051 eV
Entropy at 298.15 K (vibrations below 60 cm^-1 counted as 60): 484.0 J/(mol K)
Rotational constants (GHz): 1.782, 0.339, 0.296